Heats of reaction (calculated, isolated molecules, 298.15 K, ±0.03 eV):

| reaction | type | heat of reaction (eV) | ΔG (eV) | log10 K |
| --- | --- | --- | --- | --- |
| COc1csc(C(C)=O)n1 + methylamine (CN) -> CN=C(C)c1nc(OC)cs1 + water (O) | imine formation with methylamine | -0.088 | -0.044 | 0.8 |
| C#CCC(=O)OCS + methane (C) -> propyne (C#CC) + CC(=O)OCS | exchange of groups with methane | -0.069 | -0.141 | 2.4 |
| CC(=O)C=C=CCCC(=O)O + chlorine (ClCl) -> CC(=O)C=C=CC(Cl)CC(=O)O + hydrogen chloride (Cl) | chlorination of a saturated carbon | -1.186 | -1.184 | 20.0 |
| N#Cc1ccc(CC(=O)SCF)cc1 + nitric acid (O[N+](=O)[O-]) -> N#Cc1ccc(CC(=O)SCF)c([N+](=O)[O-])c1 + water (O) | nitration of the aromatic ring with nitric acid | -1.140 | -1.052 | 17.8 |
| C#Cc1ccccc1C#N + nitric acid (O[N+](=O)[O-]) -> C#Cc1cc([N+](=O)[O-])ccc1C#N + water (O) | nitration of the aromatic ring with nitric acid | -1.186 | -1.129 | 19.1 |
| CC(=O)Nc1ccc(CO)cn1 + nitric acid (O[N+](=O)[O-]) -> CC(=O)Nc1ncc(CO)cc1[N+](=O)[O-] + water (O) | nitration of the aromatic ring with nitric acid | -1.017 | -0.915 | 15.5 |
| CCCNC(=O)c1cccc(C(N)=O)c1 + chlorine (ClCl) -> CC(Cl)CNC(=O)c1cccc(C(N)=O)c1 + hydrogen chloride (Cl) | chlorination of a saturated carbon | -1.415 | -1.353 | 22.9 |
| NC(C(=O)OCBr)C1CC1 + methane (C) -> CC(=O)OCBr + aminomethylcyclopropane (NCC1CC1) | exchange of groups with methane | 0.264 | 0.114 | -1.9 |
| CC=CC(C=O)c1ccc(N)cc1 + nitric acid (O[N+](=O)[O-]) -> CC=CC(C=O)c1ccc(N)cc1[N+](=O)[O-] + water (O) | nitration of the aromatic ring with nitric acid | -1.226 | -1.132 | 19.1 |
| CN(C)C(CC=O)Cc1ccncc1 + chlorine (ClCl) -> CN(C)C(Cl)(CC=O)Cc1ccncc1 + hydrogen chloride (Cl) | chlorination of a saturated carbon | -1.458 | -1.405 | 23.8 |
| N#Cc1ccc(CC(=N)N)cc1 + water (O) -> N=C(N)Cc1ccc(C(N)=O)cc1 | addition of water to the C≡N bond | -0.768 | -0.272 | 4.6 |
| ClC1CC(C2CC2)CO1 + water (O) -> OC1CC(C2CC2)CO1 + hydrogen chloride (Cl) | exchange of chlorine for hydroxyl | 0.029 | 0.056 | -0.9 |